Relaxed molecules: calculated positions (Å); atoms in the order of the SMILES, hydrogens last

{"atoms": ["C", "C", "C", "C", "C", "C", "N", "C", "O", "C", "C", "O", "N", "H", "H", "H", "H", "H", "H", "H", "H", "H", "H"],
 "positions": [[1.204, -3.6, -0.993], [1.135, -2.272, -1.059], [0.114, -1.526, -1.871], [-0.693, -0.62, -0.987], [-1.987, -0.929, -0.578], [-2.615, -0.032, 0.267], [-2.021, 1.086, 0.698], [-0.793, 1.26, 0.249], [-0.178, 2.425, 0.651], [0.731, 2.281, 1.663], [1.382, 3.593, 1.963], [0.938, 1.236, 2.207], [-0.089, 0.497, -0.568], [1.954, -4.091, -0.39], [0.516, -4.228, -1.542], [1.827, -1.659, -0.495], [-0.539, -2.228, -2.389], [0.618, -0.904, -2.613], [-2.478, -1.832, -0.907], [-3.623, -0.202, 0.619], [1.913, 3.943, 1.08], [2.069, 3.472, 2.792], [0.619, 4.33, 2.205]]}

SMILES: C=CCc1ccnc(OC(C)=O)n1

---

{"atoms": ["C", "O", "C", "C", "Si", "C", "N", "H", "H", "H", "H", "H", "H", "H", "H", "H"],
 "positions": [[-1.278, 0.801, 1.999], [-0.945, 0.538, 0.651], [-0.13, -0.601, 0.528], [0.183, -0.754, -0.958], [0.794, 0.896, -1.688], [1.179, -1.798, -1.159], [1.995, -2.606, -1.299], [-0.378, 0.965, 2.598], [-1.845, -0.027, 2.43], [-1.887, 1.7, 2.01], [-0.64, -1.488, 0.917], [0.802, -0.47, 1.092], [-0.726, -1.041, -1.492], [-0.339, 1.806, -1.903], [1.448, 0.603, -2.976], [1.768, 1.475, -0.747]]}

SMILES: COC[C@@H]([SiH3])C#N